# Conformers, computed (gas phase, atoms numbered as in the SMILES, hydrogens last, ±0.1 kcal/mol)

## N#Cc1ccc([C@@H]2CCC=C2F)cc1

{"conformer": "1", "shape": "C5-C6-C7-C8 -106°", "relative_energy_kcal_per_mol": 0.00}
{"conformer": "2", "shape": "C5-C6-C7-C8 72°", "relative_energy_kcal_per_mol": 0.15}
{"conformer": "3", "shape": "C5-C6-C7-C8 -176°", "relative_energy_kcal_per_mol": 2.05}

## C=NCNC(C)=O

{"conformer": "1", "shape": "C1-N2-C3-N4 -112°; N2-C3-N4-C5 79°; C3-N4-C5-C6 -168°", "relative_energy_kcal_per_mol": 0.00}
{"conformer": "2", "shape": "C1-N2-C3-N4 -137°; N2-C3-N4-C5 167°; C3-N4-C5-C6 179°", "relative_energy_kcal_per_mol": 1.44}
{"conformer": "3", "shape": "C1-N2-C3-N4 -179°; N2-C3-N4-C5 180°; C3-N4-C5-C6 180°", "relative_energy_kcal_per_mol": 2.05}
{"conformer": "4", "shape": "C1-N2-C3-N4 123°; N2-C3-N4-C5 73°; C3-N4-C5-C6 16°", "relative_energy_kcal_per_mol": 2.68}
{"conformer": "5", "shape": "C1-N2-C3-N4 -131°; N2-C3-N4-C5 79°; C3-N4-C5-C6 16°", "relative_energy_kcal_per_mol": 3.07}

## NCc1nnco1

{"conformer": "1", "shape": "H8-N1-C2-C3 -58°; N1-C2-C3-N4 1°", "relative_energy_kcal_per_mol": 0.00}
{"conformer": "2", "shape": "H8-N1-C2-C3 60°; N1-C2-C3-N4 111°", "relative_energy_kcal_per_mol": 0.36}
{"conformer": "3", "shape": "H8-N1-C2-C3 170°; N1-C2-C3-N4 107°", "relative_energy_kcal_per_mol": 1.29}

## CSC[C@@H](N)[C@H]1CO1

{"conformer": "1", "shape": "C1-S2-C3-C4 69°; S2-C3-C4-N5 57°; C3-C4-N5-H15 -50°; C3-C4-C6-C7 -151°", "relative_energy_kcal_per_mol": 0.00}
{"conformer": "2", "shape": "C1-S2-C3-C4 -73°; S2-C3-C4-N5 172°; C3-C4-N5-H15 -54°; C3-C4-C6-C7 -150°", "relative_energy_kcal_per_mol": 0.84}
{"conformer": "3", "shape": "C1-S2-C3-C4 -174°; S2-C3-C4-N5 64°; C3-C4-N5-H15 -53°; C3-C4-C6-C7 -150°", "relative_energy_kcal_per_mol": 0.99}
{"conformer": "4", "shape": "C1-S2-C3-C4 97°; S2-C3-C4-N5 -56°; C3-C4-N5-H15 66°; C3-C4-C6-C7 98°", "relative_energy_kcal_per_mol": 1.01}
{"conformer": "5", "shape": "C1-S2-C3-C4 -73°; S2-C3-C4-N5 175°; C3-C4-N5-H15 177°; C3-C4-C6-C7 99°", "relative_energy_kcal_per_mol": 1.15}

## C(=N/c1ccccc1)/[C@@H]1CCOC1

{"conformer": "1", "shape": "C1-N2-C3-C4 70°; N2-C1-C9-C10 -113°", "relative_energy_kcal_per_mol": 0.00}
{"conformer": "2", "shape": "C1-N2-C3-C4 -76°; N2-C1-C9-C10 -126°", "relative_energy_kcal_per_mol": 0.16}
{"conformer": "3", "shape": "C1-N2-C3-C4 -94°; N2-C1-C9-C10 -119°", "relative_energy_kcal_per_mol": 0.19}

## C(=N\c1ccccc1)/[C@@H]1CCOC1

{"conformer": "1", "shape": "C1-N2-C3-C4 -50°; N2-C1-C9-C10 -7°", "relative_energy_kcal_per_mol": 0.00}
{"conformer": "2", "shape": "C1-N2-C3-C4 136°; N2-C1-C9-C10 -119°", "relative_energy_kcal_per_mol": 0.04}
{"conformer": "3", "shape": "C1-N2-C3-C4 -137°; N2-C1-C9-C10 -120°", "relative_energy_kcal_per_mol": 0.05}
{"conformer": "4", "shape": "C1-N2-C3-C4 45°; N2-C1-C9-C10 -123°", "relative_energy_kcal_per_mol": 0.10}